**Vibrations, calculated (gas phase, harmonic)**

C[C@](Cl)(CC(=O)O)N(O)c1cccc2nnoc12, C10H10ClN3O4:

Frequencies (harmonic, cm-1): 21, 32, 69, 78, 105, 152, 185, 186, 218, 229, 245, 262, 304, 307, 322, 362, 386, 422, 438, 452, 525, 528, 541, 575, 589, 598, 614, 635, 654, 662, 679, 728, 764, 810, 822, 882, 910, 927, 943, 972, 995, 998, 1059, 1074, 1086, 1106, 1165, 1168, 1201, 1261, 1276, 1288, 1295, 1320, 1339, 1366, 1414, 1423, 1446, 1454, 1462, 1492, 1499, 1508, 1533, 1639, 1656, 1824, 3068, 3082, 3126, 3153, 3177, 3199, 3212, 3228, 3633, 3770
Zero-point energy: 533 kJ/mol
Entropy at 298.15 K (vibrations below 60 cm^-1 counted as 60): 531.1 J/(mol K)
Rotational constants (GHz): 0.599, 0.326, 0.251

CC(=O)N[C@H](CCl)C(=O)NCC(=O)O, C7H11ClN2O4:

Frequencies (harmonic, cm-1): 26, 39, 53, 59, 89, 96, 97, 130, 153, 213, 239, 276, 288, 327, 351, 416, 486, 496, 530, 582, 595, 641, 645, 668, 678, 715, 763, 790, 862, 875, 958, 992, 1012, 1038, 1064, 1074, 1136, 1151, 1171, 1240, 1262, 1276, 1291, 1324, 1328, 1350, 1387, 1407, 1428, 1455, 1472, 1480, 1495, 1551, 1596, 1718, 1762, 1822, 3056, 3061, 3084, 3108, 3136, 3138, 3164, 3176, 3479, 3612, 3775
Zero-point energy: 510 kJ/mol
Entropy at 298.15 K (vibrations below 60 cm^-1 counted as 60): 523.9 J/(mol K)
Rotational constants (GHz): 0.752, 0.433, 0.344

C=CC#C[C@]12CC[C@H](OC)C[C@@]1(C(F)F)[C@H](S(C)(=O)=O)C2, C15H20F2O3S:

Frequencies (harmonic, cm-1): 33, 40, 55, 63, 69, 88, 99, 113, 135, 139, 155, 166, 185, 202, 205, 220, 232, 247, 270, 274, 305, 314, 335, 348, 374, 407, 446, 463, 499, 509, 517, 544, 555, 567, 593, 612, 661, 684, 702, 761, 773, 791, 830, 894, 899, 935, 954, 959, 979, 986, 994, 1000, 1014, 1024, 1041, 1074, 1076, 1106, 1121, 1134, 1144, 1153, 1170, 1180, 1182, 1190, 1207, 1216, 1235, 1251, 1257, 1272, 1294, 1296, 1308, 1321, 1350, 1357, 1361, 1367, 1379, 1399, 1400, 1423, 1434, 1449, 1462, 1469, 1479, 1484, 1489, 1494, 1503, 1512, 1519, 1651, 2290, 2968, 2996, 3044, 3050, 3059, 3060, 3065, 3083, 3085, 3089, 3101, 3112, 3143, 3151, 3152, 3167, 3175, 3177, 3189, 3254
Zero-point energy: 872 kJ/mol
Entropy at 298.15 K (vibrations below 60 cm^-1 counted as 60): 640.9 J/(mol K)
Rotational constants (GHz): 0.379, 0.230, 0.192